Vibrations, computed (isolated molecules, harmonic)

C[C@@H](c1nnnn1C(C)(C)C)[C@H]1CCCC[C@H]1Br, C13H23BrN4:

Vibrational wavenumbers, cm⁻¹: 25, 30, 56, 77, 98, 128, 132, 150, 172, 201, 235, 244, 258, 260, 278, 285, 319, 339, 350, 358, 366, 387, 407, 440, 470, 495, 505, 534, 567, 613, 667, 732, 737, 769, 798, 844, 850, 871, 913, 931, 942, 948, 956, 976, 998, 1028, 1044, 1055, 1058, 1066, 1071, 1096, 1108, 1112, 1121, 1138, 1158, 1165, 1184, 1212, 1230, 1252, 1272, 1276, 1290, 1299, 1305, 1328, 1338, 1344, 1358, 1372, 1378, 1392, 1396, 1406, 1409, 1409, 1412, 1435, 1462, 1480, 1482, 1490, 1494, 1498, 1500, 1503, 1506, 1507, 1509, 1518, 1534, 1540, 3012, 3019, 3021, 3032, 3042, 3042, 3042, 3044, 3048, 3080, 3091, 3096, 3096, 3113, 3120, 3121, 3127, 3136, 3138, 3139, 3143, 3150, 3159
Zero-point energy: 941 kJ/mol
Entropy at 298.15 K (vibrations below 60 cm^-1 counted as 60): 574.0 J/(mol K)
Rotational constants (GHz): 0.551, 0.246, 0.218

C[C@@H](c1nnno1)c1cc(S)[nH]c1CCc1nnn[nH]1, C10H12N8OS:

Vibrational wavenumbers, cm⁻¹: 20, 34, 40, 53, 72, 80, 115, 120, 154, 165, 205, 207, 216, 238, 262, 266, 304, 311, 376, 417, 462, 489, 511, 586, 618, 642, 660, 678, 692, 696, 703, 711, 724, 734, 765, 804, 826, 927, 956, 958, 976, 988, 994, 1008, 1039, 1050, 1066, 1068, 1078, 1093, 1107, 1119, 1131, 1173, 1209, 1231, 1248, 1268, 1282, 1304, 1333, 1358, 1384, 1397, 1405, 1420, 1428, 1435, 1447, 1481, 1486, 1494, 1498, 1501, 1511, 1575, 1591, 1619, 2670, 3045, 3054, 3055, 3066, 3090, 3126, 3137, 3145, 3248, 3578, 3661
Zero-point energy: 625 kJ/mol
Entropy at 298.15 K (vibrations below 60 cm^-1 counted as 60): 579.9 J/(mol K)
Rotational constants (GHz): 0.351, 0.274, 0.176

C[C@@H](c1nnns1)[C@@H]1C[C@@H](Cl)C[C@]1(Sc1ccn[nH]1)B(O)O, C11H15BClN5O2S2:

Vibrational wavenumbers, cm⁻¹: 37, 39, 48, 54, 70, 81, 94, 103, 116, 145, 169, 185, 196, 206, 243, 252, 261, 280, 297, 325, 361, 369, 397, 421, 441, 484, 527, 561, 570, 584, 587, 603, 637, 655, 664, 678, 706, 710, 724, 738, 781, 809, 813, 821, 861, 899, 928, 930, 939, 964, 978, 996, 1002, 1023, 1030, 1049, 1052, 1056, 1085, 1091, 1112, 1132, 1138, 1151, 1203, 1212, 1217, 1252, 1259, 1274, 1286, 1289, 1311, 1323, 1324, 1331, 1340, 1360, 1372, 1386, 1420, 1426, 1437, 1456, 1469, 1488, 1498, 1508, 1509, 1556, 3036, 3038, 3066, 3070, 3081, 3101, 3114, 3128, 3131, 3133, 3254, 3285, 3628, 3635, 3836
Zero-point energy: 732 kJ/mol
Entropy at 298.15 K (vibrations below 60 cm^-1 counted as 60): 626.9 J/(mol K)
Rotational constants (GHz): 0.393, 0.164, 0.144

C[C@@H](c1nnns1)[C@@H]1C[C@H](Cl)C[C@@]1(Sc1ccn[nH]1)B(O)O, C11H15BClN5O2S2:

Vibrational wavenumbers, cm⁻¹: 24, 27, 40, 41, 61, 74, 80, 90, 102, 122, 134, 166, 189, 207, 229, 249, 270, 284, 295, 318, 349, 356, 386, 412, 424, 464, 517, 548, 556, 562, 594, 600, 613, 654, 660, 674, 681, 696, 704, 710, 719, 758, 802, 821, 896, 924, 930, 934, 953, 955, 981, 998, 1011, 1020, 1033, 1046, 1058, 1067, 1074, 1083, 1108, 1124, 1135, 1146, 1172, 1212, 1221, 1235, 1272, 1275, 1282, 1296, 1312, 1323, 1330, 1350, 1352, 1374, 1382, 1404, 1416, 1436, 1440, 1460, 1467, 1486, 1491, 1505, 1514, 1558, 3032, 3047, 3050, 3059, 3062, 3114, 3124, 3126, 3133, 3144, 3256, 3274, 3619, 3760, 3853
Zero-point energy: 729 kJ/mol
Entropy at 298.15 K (vibrations below 60 cm^-1 counted as 60): 640.7 J/(mol K)
Rotational constants (GHz): 0.394, 0.146, 0.127

C[C@@H](c1nnns1)[C@@H]1C[C@H](Cl)C[C@]1(Sc1ccn[nH]1)B(O)O, C11H15BClN5O2S2:

Vibrational wavenumbers, cm⁻¹: 20, 27, 35, 59, 64, 70, 72, 100, 118, 131, 159, 177, 185, 214, 217, 251, 269, 283, 289, 311, 332, 352, 397, 435, 444, 480, 514, 528, 536, 562, 565, 579, 601, 635, 647, 663, 669, 696, 705, 721, 730, 731, 810, 832, 897, 899, 928, 929, 950, 978, 979, 994, 1000, 1011, 1034, 1039, 1049, 1052, 1055, 1098, 1105, 1130, 1132, 1160, 1208, 1214, 1231, 1248, 1272, 1274, 1286, 1306, 1319, 1320, 1328, 1334, 1343, 1352, 1389, 1395, 1419, 1427, 1435, 1456, 1474, 1494, 1502, 1506, 1512, 1555, 2989, 3037, 3056, 3058, 3076, 3105, 3113, 3117, 3125, 3138, 3255, 3272, 3661, 3828, 3837
Zero-point energy: 729 kJ/mol
Entropy at 298.15 K (vibrations below 60 cm^-1 counted as 60): 637.4 J/(mol K)
Rotational constants (GHz): 0.334, 0.174, 0.154

C[C@@H](c1nnns1)[C@H]1C[C@@H](Cl)C[C@@]1(Sc1ccn[nH]1)B(O)O, C11H15BClN5O2S2:

Vibrational wavenumbers, cm⁻¹: 24, 39, 45, 52, 69, 72, 87, 98, 126, 128, 155, 173, 181, 191, 224, 243, 252, 280, 298, 301, 321, 362, 383, 420, 440, 447, 470, 483, 508, 536, 565, 592, 616, 642, 669, 677, 680, 701, 708, 749, 760, 789, 813, 818, 894, 906, 931, 932, 939, 951, 962, 978, 988, 1000, 1028, 1032, 1056, 1060, 1082, 1090, 1126, 1132, 1134, 1150, 1163, 1191, 1219, 1227, 1277, 1281, 1283, 1286, 1300, 1327, 1343, 1350, 1357, 1384, 1395, 1406, 1407, 1416, 1440, 1460, 1465, 1488, 1504, 1505, 1510, 1561, 3042, 3043, 3047, 3056, 3093, 3093, 3124, 3127, 3129, 3140, 3253, 3272, 3552, 3858, 3868
Zero-point energy: 729 kJ/mol
Entropy at 298.15 K (vibrations below 60 cm^-1 counted as 60): 637.7 J/(mol K)
Rotational constants (GHz): 0.294, 0.213, 0.168